# Calculated bond dissociation enthalpies (isolated molecules, 298.15 K, some bonds left out, ±1.9 kJ/mol)

## C=C(C)C1C=CC=C1

bond	radicals formed	bond dissociation enthalpy (kJ/mol)
C-H	C=C(C)[C]1C=CC=C1 + [H]	303.5
C-C	C=[C]C + [CH]1C=CC=C1	334.0
C-H	[CH2]C(=C)C1C=CC=C1 + [H]	372.0
C-C	C=[C]C1C=CC=C1 + [CH3]	420.1
C-H	[CH]=C(C)C1C=CC=C1 + [H]	469.0
C-H	C=C(C)C1C=[C]C=C1 + [H]	482.3
C-H	C=C(C)C1[C]=CC=C1 + [H]	486.5

## C=CC1C=CC=C1

bond	radicals formed	bond dissociation enthalpy (kJ/mol)
C-H	C=C[C]1C=CC=C1 + [H]	300.5
C-C	[CH]=C + [CH]1C=CC=C1	342.7
C-H	C=[C]C1C=CC=C1 + [H]	456.1
C-H	[CH]=CC1C=CC=C1 + [H]	465.9
C-H	C=CC1C=[C]C=C1 + [H]	482.7
C-H	C=CC1[C]=CC=C1 + [H]	487.4

## CC(=O)C1C=CC=C1

bond	radicals formed	bond dissociation enthalpy (kJ/mol)
C-C	C[C]=O + [CH]1C=CC=C1	270.9
C-H	CC(=O)[C]1C=CC=C1 + [H]	323.3
C-C	[CH3] + O=[C]C1C=CC=C1	358.6
C-H	[CH2]C(=O)C1C=CC=C1 + [H]	400.4
C-H	CC(=O)C1C=[C]C=C1 + [H]	483.7
C-H	CC(=O)C1[C]=CC=C1 + [H]	486.8

## CC(=O)CC1C=CC=C1

bond	radicals formed	bond dissociation enthalpy (kJ/mol)
C-C	[CH2]C(C)=O + [CH]1C=CC=C1	275.8
C-H	CC(=O)C[C]1C=CC=C1 + [H]	334.4
C-C	C[C]=O + [CH2]C1C=CC=C1	353.7
C-C	[CH3] + O=[C]CC1C=CC=C1	354.0
C-H	CC(=O)[CH]C1C=CC=C1 + [H]	384.1
C-H	[CH2]C(=O)CC1C=CC=C1 + [H]	403.5
C-H	CC(=O)CC1C=[C]C=C1 + [H]	482.6
C-H	CC(=O)CC1[C]=CC=C1 + [H]	485.2

## CC(=O)NC1C=CC=C1

bond	radicals formed	bond dissociation enthalpy (kJ/mol)
C-H	CC(=O)N[C]1C=CC=C1 + [H]	301.5
C-N	CC([NH])=O + [CH]1C=CC=C1	315.3
C-C	[CH3] + O=[C]NC1C=CC=C1	369.3
C-N	C[C]=O + [NH]C1C=CC=C1	401.0
C-H	[CH2]C(=O)NC1C=CC=C1 + [H]	411.9
N-H	CC(=O)[N]C1C=CC=C1 + [H]	449.2
C-H	CC(=O)NC1C=[C]C=C1 + [H]	481.7
C-H	CC(=O)NC1[C]=CC=C1 + [H]	488.2

## CC(C)(C)C1C=CC=C1

bond	radicals formed	bond dissociation enthalpy (kJ/mol)
C-C	C[C](C)C + [CH]1C=CC=C1	283.8
C-H	CC(C)(C)[C]1C=CC=C1 + [H]	333.3
C-C	[CH3] + C[C](C)C1C=CC=C1	364.8
C-H	[CH2]C(C)(C)C1C=CC=C1 + [H]	427.3
C-H	CC(C)(C)C1C=[C]C=C1 + [H]	481.8
C-H	CC(C)(C)C1[C]=CC=C1 + [H]	482.3

## CC1C=CC=C1

bond	radicals formed	bond dissociation enthalpy (kJ/mol)
C-C	[CH3] + [CH]1C=CC=C1	297.6
C-H	[CH2]C1C=CC=C1 + [H]	426.4
C-H	CC1C=[C]C=C1 + [H]	482.3
C-H	CC1[C]=CC=C1 + [H]	485.3

## CCC1C=CC=C1

bond	radicals formed	bond dissociation enthalpy (kJ/mol)
C-C	[CH2]C + [CH]1C=CC=C1	293.2
C-H	CC[C]1C=CC=C1 + [H]	330.6
C-C	[CH3] + [CH2]C1C=CC=C1	375.8
C-H	C[CH]C1C=CC=C1 + [H]	414.2
C-H	[CH2]CC1C=CC=C1 + [H]	423.4
C-H	CCC1C=[C]C=C1 + [H]	481.9
C-H	CCC1[C]=CC=C1 + [H]	483.6